## Bond lengths and angles (computed, gas phase, atoms numbered as in the SMILES, hydrogens last)

### COCCc1cn[nH]c1N(C)c1cc(F)cc2nc(C)sc12

bond: length (Å)
C1-O2: 1.408
O2-C3: 1.411
C3-C4: 1.517
C4-C5: 1.493
C5:C6: 1.412
C6:N7: 1.328
N7:N8: 1.350
N8:C9: 1.359
C9-N10: 1.400
N10-C11: 1.460
N10-C12: 1.418
C12:C13: 1.389
C13:C14: 1.394
C14-F15: 1.344
C14:C16: 1.376
C16:C17: 1.397
C17:N18: 1.385
N18:C19: 1.293
C19-C20: 1.491
C19:S21: 1.752
S21:C22: 1.728
C9:C5: 1.380
C22:C12: 1.400
C22:C17: 1.403

angle: value (degrees)
C1-O2-C3: 111.5
O2-C3-C4: 108.3
C3-C4-C5: 113.4
C4-C5-C6: 129.4
C4-C5-C9: 126.9
C6-C5-C9: 103.7
C5-C6-N7: 112.6
C6-N7-N8: 104.1
N7-N8-C9: 112.6
N8-C9-N10: 123.6
N8-C9-C5: 106.9
N10-C9-C5: 129.5
C9-N10-C11: 115.4
C9-N10-C12: 116.0

### COCCc1n[nH]cc1CN[C@@H]1CCCSC1

bond: length (Å)
C1-O2: 1.411
O2-C3: 1.414
C3-C4: 1.517
C4-C5: 1.494
C5:N6: 1.332
N6:N7: 1.344
N7:C8: 1.351
C8:C9: 1.378
C9-C10: 1.492
C10-N11: 1.464
N11-C12: 1.460
C12-C13: 1.527
C13-C14: 1.525
C14-C15: 1.521
C15-S16: 1.808
S16-C17: 1.809
C9:C5: 1.414
C17-C12: 1.534

angle: value (degrees)
C1-O2-C3: 110.9
O2-C3-C4: 109.5
C3-C4-C5: 113.2
C4-C5-N6: 119.6
C4-C5-C9: 128.9
N6-C5-C9: 111.5
C5-N6-N7: 104.5
N6-N7-C8: 113.1
N7-C8-C9: 106.5
C8-C9-C10: 127.6
C8-C9-C5: 104.5
C10-C9-C5: 127.9
C9-C10-N11: 110.6
C10-N11-C12: 112.1

### COCCc1nc(C)n[nH]1

bond: length (Å)
C1-O2: 1.412
O2-C3: 1.416
C3-C4: 1.514
C4-C5: 1.490
C5:N6: 1.321
N6:C7: 1.366
C7-C8: 1.485
C7:N9: 1.322
N9:N10: 1.354
N10:C5: 1.341

angle: value (degrees)
C1-O2-C3: 111.5
O2-C3-C4: 108.6
C3-C4-C5: 113.3
C4-C5-N6: 126.4
C4-C5-N10: 124.0
N6-C5-N10: 109.6
C5-N6-C7: 103.2
N6-C7-C8: 123.1
N6-C7-N9: 114.5
C8-C7-N9: 122.5
C7-N9-N10: 102.2
N9-N10-C5: 110.6

### COCCn1cc(O)cn1

bond: length (Å)
C1-O2: 1.409
O2-C3: 1.408
C3-C4: 1.511
C4-N5: 1.443
N5:C6: 1.357
C6:C7: 1.376
C7-O8: 1.364
C7:C9: 1.403
C9:N10: 1.336
N10:N5: 1.337

angle: value (degrees)
C1-O2-C3: 111.7
O2-C3-C4: 108.2
C3-C4-N5: 112.2
C4-N5-C6: 127.5
C4-N5-N10: 119.3
C6-N5-N10: 112.9
N5-C6-C7: 105.8
C6-C7-O8: 124.8
C6-C7-C9: 105.4
O8-C7-C9: 129.7
C7-C9-N10: 110.8
C9-N10-N5: 105.0

### COCN(C(=O)O)c1nn[nH]n1

bond: length (Å)
C1-O2: 1.419
O2-C3: 1.391
C3-N4: 1.463
N4-C5: 1.411
C5=O6: 1.200
C5-O7: 1.326
N4-C8: 1.375
C8:N9: 1.354
N9:N10: 1.311
N10:N11: 1.306
N11:N12: 1.328
N12:C8: 1.329

angle: value (degrees)
C1-O2-C3: 113.1
O2-C3-N4: 112.9
C3-N4-C5: 118.3
C3-N4-C8: 116.9
C5-N4-C8: 124.7
N4-C5-O6: 120.7
N4-C5-O7: 116.9
O6-C5-O7: 122.4
N4-C8-N9: 124.4
N4-C8-N12: 123.4
N9-C8-N12: 112.2
C8-N9-N10: 106.6
N9-N10-N11: 105.2
N10-N11-N12: 115.8

### COCN(C)[C@@]12CCC[C@@H]1SSC2

bond: length (Å)
C1-O2: 1.409
O2-C3: 1.426
C3-N4: 1.425
N4-C5: 1.459
N4-C6: 1.478
C6-C7: 1.551
C7-C8: 1.527
C8-C9: 1.526
C9-C10: 1.532
C10-S11: 1.816
S11-S12: 2.055
S12-C13: 1.806
C10-C6: 1.574
C13-C6: 1.540

angle: value (degrees)
C1-O2-C3: 110.8
O2-C3-N4: 112.5
C3-N4-C5: 110.7
C3-N4-C6: 116.5
C5-N4-C6: 114.6
N4-C6-C7: 114.8
N4-C6-C10: 109.4
N4-C6-C13: 108.8
C7-C6-C10: 103.6
C7-C6-C13: 110.9
C10-C6-C13: 109.2
C6-C7-C8: 106.5
C7-C8-C9: 102.6
C8-C9-C10: 104.7